Electron affinities of radicals (calculated, isolated molecules, 298.15 K, ±0.5 kcal/mol)

radical: anion, electron affinity (kcal/mol)
- C=CCC([NH])CN(C)C: C=CCC([NH-])CN(C)C, 23.7